**Effects of one substituent, computed (isolated molecules, 298.15 K, ±0.5 kcal/mol)**

**Deprotonation enthalpy**

| substituent | molecule | product | deprotonation enthalpy (kcal/mol) |
| --- | --- | --- | --- |
| acetyl | CC(=O)c1ccc(CO)[nH]1 | CC(=O)c1ccc(CO)[n-]1 | 339.3 |
| chloro | OCc1ccc(Cl)[nH]1 | OCc1ccc(Cl)[n-]1 | 340.7 |
| acetamido | CC(=O)Nc1ccc(CO)[nH]1 | CC(=O)Nc1ccc(CO)[n-]1 | 341.4 |
| benzyl | OCc1ccc(Cc2ccccc2)[nH]1 | OCc1ccc(Cc2ccccc2)[n-]1 | 347.4 |
| tert-butyl | CC(C)(C)c1ccc(CO)[nH]1 | CC(C)(C)c1ccc(CO)[n-]1 | 348.8 |
| isopropyl | CC(C)c1ccc(CO)[nH]1 | CC(C)c1ccc(CO)[n-]1 | 349.5 |
| amino | Nc1ccc(CO)[nH]1 | Nc1ccc(CO)[n-]1 | 350.5 |
| methyl | Cc1ccc(CO)[nH]1 | Cc1ccc(CO)[n-]1 | 351.7 |

**Proton affinity**

| substituent | molecule | product | proton affinity (kcal/mol) |
| --- | --- | --- | --- |
| chloro | O=CC(=O)Cl | O=C(Cl)C=[OH+] | 164.6 |
| trifluoromethoxy | O=CC(=O)OC(F)(F)F | O=C(C=[OH+])OC(F)(F)F | 165.8 |
| hydroxy | O=CC(=O)O | O=C(O)C=[OH+] | 170.9 |
| amino | NC(=O)C=O | NC(=O)C=[OH+] | 178.6 |
| isopropyl | CC(C)C(=O)C=O | CC(C)C(=O)C=[OH+] | 181.1 |
| methoxymethyl | COCC(=O)C=O | COCC(=O)C=[OH+] | 182.1 |
| methylthio | CSC(=O)C=O | CSC(=O)C=[OH+] | 184.6 |
| 2-thienyl | O=CC(=O)c1cccs1 | O=C(C=[OH+])c1cccs1 | 187.9 |

| substituent | molecule | product | proton affinity (kcal/mol) |
| --- | --- | --- | --- |
| carboxy | O=C(O)C(=O)CCC(=O)c1ccc(Cl)cc1 | O=C(O)C(=O)CCC(=[OH+])c1ccc(Cl)cc1 | 207.5 |
| cyanomethyl | N#CCC(=O)CCC(=O)c1ccc(Cl)cc1 | N#CCC(=O)CCC(=[OH+])c1ccc(Cl)cc1 | 208.2 |
| difluoromethyl | O=C(CCC(=O)C(F)F)c1ccc(Cl)cc1 | O=C(CCC(=[OH+])c1ccc(Cl)cc1)C(F)F | 208.9 |
| H | O=CCCC(=O)c1ccc(Cl)cc1 | O=CCCC(=[OH+])c1ccc(Cl)cc1 | 212.3 |
| hydroxy | O=C(O)CCC(=O)c1ccc(Cl)cc1 | O=C(O)CCC(=[OH+])c1ccc(Cl)cc1 | 213.7 |
| silyl | O=C([SiH3])CCC(=O)c1ccc(Cl)cc1 | O=C([SiH3])CCC(=[OH+])c1ccc(Cl)cc1 | 215.2 |